Isomers of C6H10N2O4, computed (isolated molecules, 298.15 K, from a machine-learned potential, ±0.5 kcal/mol)

isomer,relative enthalpy (kcal/mol)
O=C(O)[C@@H](NC1CCC1)[N+](=O)[O-],102.6
O=C(O)[C@@H]1NCCC[C@@H]1[N+](=O)[O-],77.7
CC(=O)OCC(=N)OCC(N)=O,18.8
CC(=O)NCNC(=O)OCC=O,14.6
NCCC(=O)OC(=O)CC(N)=O,8.5
CC(=O)NCC(=O)OCC(N)=O,0.0